# Reaction thermochemistry (computed, isolated molecules, 298.15 K, ±0.8 kcal/mol)

reaction,type,heat of reaction (kcal/mol)
O=C(NCBr)NCCc1ccccc1 + O (water) = NCBr + O=C(O)NCCc1ccccc1,hydrolysis of the C(=O)-N bond,0.8
O=C(NCC1CC1)NCC1CC1 + ClCl (chlorine) = O=C(NCC1CC1)NCC1(Cl)CC1 + Cl (hydrogen chloride),chlorination of a saturated carbon,-32.5
O=C(NCCO)NCCc1ccccc1 = C=CNC(=O)NCCc1ccccc1 + O (water),loss of water,7.8